**Conformers of O=Cc1nc(CN2CCC2)cs1, computed (gas phase, atoms numbered as in the SMILES, hydrogens last, from a machine-learned potential, ±0.4 kJ/mol)**

| conformer | shape | relative energy (kJ/mol) |
| --- | --- | --- |
| 1 | O1-C2-C3-N4 180°; N4-C5-C6-N7 163°; C5-C6-N7-C8 -76° | 0.0 |
| 2 | O1-C2-C3-N4 180°; N4-C5-C6-N7 79°; C5-C6-N7-C8 -176° | 5.1 |
| 3 | O1-C2-C3-N4 -180°; N4-C5-C6-N7 77°; C5-C6-N7-C8 175° | 7.3 |
| 4 | O1-C2-C3-N4 -180°; N4-C5-C6-N7 84°; C5-C6-N7-C8 54° | 7.4 |